Bond dissociation enthalpies, computed (isolated molecules, 298.15 K, some bonds left out, ±2 kJ/mol)

CSCC(=O)OOC(C)=O:

bond,radicals formed,bond dissociation enthalpy (kJ/mol)
O-O,CSCC([O])=O + CC([O])=O,133.6
C-S,C[S] + [CH2]C(=O)OOC(C)=O,286.8
C-S,methyl radical ([CH3]) + CC(=O)OOC(=O)C[S],316.8
C-O,CSC[C]=O + CC(=O)O[O],353.5
C-H,CS[CH]C(=O)OOC(C)=O + hydrogen atom ([H]),359.9
C-O,CSCC(=O)O[O] + acetyl radical (C[C]=O),360.3
C-H,[CH2]SCC(=O)OOC(C)=O + hydrogen atom ([H]),402.3
C-H,[CH2]C(=O)OOC(=O)CSC + hydrogen atom ([H]),415.6

SCc1cccs1:

bond,radicals formed,bond dissociation enthalpy (kJ/mol)
C-S,sulfanyl radical ([SH]) + [CH2]c1cccs1,247.8
C-H,S[CH]c1cccs1 + hydrogen atom ([H]),343.5
S-H,[S]Cc1cccs1 + hydrogen atom ([H]),368.1
C-C,[CH2]S + [c]1cccs1,422.3
C-H,SCc1c[c]cs1 + hydrogen atom ([H]),483.0
C-H,SCc1[c]ccs1 + hydrogen atom ([H]),483.2
C-H,SCc1cc[c]s1 + hydrogen atom ([H]),491.9

COC(=O)CC=CC(=O)CCN:

bond,radicals formed,bond dissociation enthalpy (kJ/mol)
C-C,CO[C]=O + [CH2]C=CC(=O)CCN,319.4
C-C,[CH2]C(=O)C=CCC(=O)OC + [CH2]N,328.0
C-H,COC(=O)[CH]C=CC(=O)CCN + hydrogen atom ([H]),336.5
C-C,COC(=O)CC=C[C]=O + [CH2]CN,358.5
C-N,[CH2]CC(=O)C=CCC(=O)OC + amino radical ([NH2]),364.9
C-O,methyl radical ([CH3]) + NCCC(=O)C=CCC([O])=O,371.4
C-H,COC(=O)CC=CC(=O)[CH]CN + hydrogen atom ([H]),390.8
C-H,COC(=O)CC=CC(=O)C[CH]N + hydrogen atom ([H]),392.9
C-C,[CH2]C(=O)OC + [CH]=CC(=O)CCN,406.3
C-C,[CH]=CCC(=O)OC + NCC[C]=O,407.2
C-H,[CH2]OC(=O)CC=CC(=O)CCN + hydrogen atom ([H]),420.3
C-O,methoxy radical (C[O]) + NCCC(=O)C=CC[C]=O,421.1
N-H,COC(=O)CC=CC(=O)CC[NH] + hydrogen atom ([H]),424.0
C-H,COC(=O)C[C]=CC(=O)CCN + hydrogen atom ([H]),456.8
C-H,COC(=O)CC=[C]C(=O)CCN + hydrogen atom ([H]),465.5

Fc1ccc(C2CCC2Br)cc1:

bond,radicals formed,bond dissociation enthalpy (kJ/mol)
C-Br,Fc1ccc(C2[CH]CC2)cc1 + bromine atom ([Br]),307.6
C-H,Fc1ccc([C]2CCC2Br)cc1 + hydrogen atom ([H]),360.6
C-H,Fc1ccc(C2CC[C]2Br)cc1 + hydrogen atom ([H]),411.0
C-H,Fc1ccc(C2C[CH]C2Br)cc1 + hydrogen atom ([H]),417.5
C-H,Fc1ccc(C2[CH]CC2Br)cc1 + hydrogen atom ([H]),422.2
C-C,Fc1cc[c]cc1 + BrC1[CH]CC1,434.0
C-H,Fc1c[c]c(C2CCC2Br)cc1 + hydrogen atom ([H]),469.9
C-H,Fc1[c]cc(C2CCC2Br)cc1 + hydrogen atom ([H]),481.4
C-F,fluorine atom ([F]) + BrC1CCC1c1cc[c]cc1,529.9

C=Cc1cnccc1C(C)(C)CNCC1CCCC(C(C)C)C1:

bond,radicals formed,bond dissociation enthalpy (kJ/mol)
C-C,C=Cc1cnccc1[C](C)C + [CH2]NCC1CCCC(C(C)C)C1,279.1
C-C,C=Cc1cnccc1[C](C)CNCC1CCCC(C(C)C)C1 + methyl radical ([CH3]),312.1
C-C,[CH2]NCC(C)(C)c1ccncc1C=C + CC(C)C1C[CH]CCC1,339.9
C-N,C=Cc1cnccc1C(C)(C)C[NH] + [CH2]C1CCCC(C(C)C)C1,346.1
C-N,[CH2]C(C)(C)c1ccncc1C=C + CC(C)C1CCCC(C[NH])C1,346.4
C-C,C=Cc1cnccc1C(C)(C)CNCC1CCCC([CH]C)C1 + methyl radical ([CH3]),353.1
C-C,C=Cc1cnccc1C(C)(C)CNCC1C[CH]CCC1 + isopropyl radical (C[CH]C),360.0
C-H,C=Cc1cnccc1C(C)(C)[CH]NCC1CCCC(C(C)C)C1 + hydrogen atom ([H]),361.5
C-H,C=Cc1cnccc1C(C)(C)CN[CH]C1CCCC(C(C)C)C1 + hydrogen atom ([H]),370.3
N-H,C=Cc1cnccc1C(C)(C)C[N]CC1CCCC(C(C)C)C1 + hydrogen atom ([H]),392.0
C-C,C=Cc1[c]ccnc1 + C[C](C)CNCC1CCCC(C(C)C)C1,394.2
C-H,C=Cc1cnccc1C(C)(C)CNCC1CCCC([C](C)C)C1 + hydrogen atom ([H]),398.9
C-H,C=Cc1cnccc1C(C)(C)CNC[C]1CCCC(C(C)C)C1 + hydrogen atom ([H]),402.2
C-H,C=Cc1cnccc1C(C)(C)CNCC1CCC[C](C(C)C)C1 + hydrogen atom ([H]),404.3
C-H,C=Cc1cnccc1C(C)(C)CNCC1C[CH]CC(C(C)C)C1 + hydrogen atom ([H]),407.7
C-H,C=[C]c1cnccc1C(C)(C)CNCC1CCCC(C(C)C)C1 + hydrogen atom ([H]),411.1
C-H,C=Cc1cnccc1C(C)(C)CNCC1[CH]C(C(C)C)CCC1 + hydrogen atom ([H]),411.9
C-H,C=Cc1cnccc1C(C)(C)CNCC1[CH]CCC(C(C)C)C1 + hydrogen atom ([H]),413.4
C-H,C=Cc1cnccc1C(C)(C)CNCC1CC[CH]C(C(C)C)C1 + hydrogen atom ([H]),413.6
C-H,[CH2]C(C)C1CCCC(CNCC(C)(C)c2ccncc2C=C)C1 + hydrogen atom ([H]),414.1
C-H,[CH2]C(C)(CNCC1CCCC(C(C)C)C1)c1ccncc1C=C + hydrogen atom ([H]),419.0
C-H,C=Cc1[c]nccc1C(C)(C)CNCC1CCCC(C(C)C)C1 + hydrogen atom ([H]),447.0
C-H,C=Cc1cn[c]cc1C(C)(C)CNCC1CCCC(C(C)C)C1 + hydrogen atom ([H]),451.4
C-C,vinyl radical ([CH]=C) + CC(C)C1CCCC(CNCC(C)(C)c2[c]cncc2)C1,458.0
C-H,[CH]=Cc1cnccc1C(C)(C)CNCC1CCCC(C(C)C)C1 + hydrogen atom ([H]),461.4
C-H,C=Cc1cnc[c]c1C(C)(C)CNCC1CCCC(C(C)C)C1 + hydrogen atom ([H]),463.6

NNC1CCCCC1N:

bond,radicals formed,bond dissociation enthalpy (kJ/mol)
N-N,amino radical ([NH2]) + [NH]C1CCCCC1N,268.8
C-N,[NH]N + NC1[CH]CCCC1,289.7
N-H,N[N]C1CCCCC1N + hydrogen atom ([H]),331.1
N-H,[NH]NC1CCCCC1N + hydrogen atom ([H]),340.5
C-N,NNC1[CH]CCCC1 + amino radical ([NH2]),368.8
C-H,NN[C]1CCCCC1N + hydrogen atom ([H]),381.4
C-H,NNC1CCCC[C]1N + hydrogen atom ([H]),382.5
C-H,NNC1CC[CH]CC1N + hydrogen atom ([H]),414.5
C-H,NNC1C[CH]CCC1N + hydrogen atom ([H]),414.7
C-H,NNC1CCC[CH]C1N + hydrogen atom ([H]),415.1
C-H,NNC1[CH]CCCC1N + hydrogen atom ([H]),417.0
N-H,[NH]C1CCCCC1NN + hydrogen atom ([H]),419.2

CN(C)C1CCN(C#N)CC1:

bond,radicals formed,bond dissociation enthalpy (kJ/mol)
C-N,methyl radical ([CH3]) + C[N]C1CCN(C#N)CC1,321.4
C-N,C[N]C + N#CN1CC[CH]CC1,324.9
C-H,[CH2]N(C)C1CCN(C#N)CC1 + hydrogen atom ([H]),383.2
C-H,CN(C)[C]1CCN(C#N)CC1 + hydrogen atom ([H]),383.7
C-H,CN(C)C1C[CH]N(C#N)CC1 + hydrogen atom ([H]),395.5
C-H,CN(C)C1[CH]CN(C#N)CC1 + hydrogen atom ([H]),419.8
C-N,CN(C)C1CC[N]CC1 + [C]#N,465.1